Computed positions (Å), relaxed molecules. Atoms in the order of the SMILES, hydrogens last

# COCCC(=S)Cc1ccccc1

Angles: C1–O2–C3 111°, O2–C3–C4 109°, C3–C4–C5 111°, C4–C5–S6 121°, C4–C5–C7 116°, S6–C5–C7 123°, C5–C7–C8 110°, C7–C8–C9 120°, C7–C8–C13 121°, C9–C8–C13 119°, C8–C9–C10 121°, C9–C10–C11 120°, C10–C11–C12 120°, C11–C12–C13 120°, C8–C13–C12 121°

{"atoms": ["C", "O", "C", "C", "C", "S", "C", "C", "C", "C", "C", "C", "C", "H", "H", "H", "H", "H", "H", "H", "H", "H", "H", "H", "H", "H", "H"],
 "positions": [[-1.015, -2.03, -3.446], [-0.659, -1.267, -2.315], [-0.481, 0.093, -2.648], [-0.137, 0.862, -1.384], [-1.256, 0.77, -0.378], [-2.551, 1.746, -0.458], [-1.099, -0.287, 0.685], [0.031, 0.072, 1.623], [-0.124, 1.124, 2.526], [0.912, 1.478, 3.381], [2.121, 0.789, 3.337], [2.284, -0.258, 2.439], [1.242, -0.614, 1.586], [-0.231, -1.994, -4.207], [-1.948, -1.668, -3.885], [-1.148, -3.056, -3.117], [-1.399, 0.498, -3.086], [0.329, 0.198, -3.379], [0.022, 1.905, -1.656], [0.786, 0.463, -0.961], [-0.874, -1.229, 0.183], [-2.035, -0.384, 1.232], [-1.061, 1.664, 2.554], [0.777, 2.292, 4.08], [2.928, 1.064, 4.001], [3.218, -0.801, 2.402], [1.369, -1.433, 0.89]]}

# Nc1ccc(/C=C/C=C\C=C\Br)cc1

Angles: N1–C2–C3 121°, N1–C2–C14 121°, C3–C2–C14 119°, C2–C3–C4 120°, C3–C4–C5 122°, C4–C5–C6 119°, C4–C5–C13 117°, C6–C5–C13 124°, C5–C6–C7 127°, C6–C7–C8 122°, C7–C8–C9 127°, C8–C9–C10 125°, C9–C10–C11 122°, C10–C11–Br12 123°, C5–C13–C14 121°, C2–C14–C13 121°

C6=C7 E: C5 and C8 on opposite sides
C8=C9 Z: C7 and C10 on the same side
C10=C11 E: C9 and Br12 on opposite sides

{"atoms": ["N", "C", "C", "C", "C", "C", "C", "C", "C", "C", "C", "Br", "C", "C", "H", "H", "H", "H", "H", "H", "H", "H", "H", "H", "H", "H"],
 "positions": [[4.333, -0.184, 2.862], [3.129, 0.108, 2.225], [2.512, 1.348, 2.395], [1.344, 1.648, 1.71], [0.748, 0.735, 0.836], [-0.482, 1.108, 0.15], [-1.195, 0.354, -0.711], [-2.407, 0.836, -1.328], [-3.196, 0.158, -2.193], [-2.962, -1.191, -2.664], [-3.794, -1.793, -3.519], [-3.509, -3.541, -4.146], [1.382, -0.504, 0.67], [2.547, -0.813, 1.348], [4.491, 0.329, 3.714], [4.514, -1.166, 2.984], [2.953, 2.078, 3.062], [0.88, 2.615, 1.857], [-0.85, 2.106, 0.369], [-0.859, -0.646, -0.952], [-2.704, 1.843, -1.062], [-4.08, 0.654, -2.574], [-2.089, -1.729, -2.319], [-4.688, -1.334, -3.914], [0.96, -1.243, 0.003], [3.019, -1.775, 1.198]]}